## Reaction thermochemistry (calculated, isolated molecules, 298.15 K, from a machine-learned potential, ±3 kJ/mol)

{"reaction": "CC(C)C1CCN(C)C(=O)C1 + ClCl -> CC(C)C1CC(=O)N(C)C(Cl)C1 + Cl", "type": "chlorination of a saturated carbon", "delta_h_kj_per_mol": -141.2, "delta_g_kj_per_mol": -137.7, "log10_k": 24.1}
{"reaction": "CC(C)C1CCN(C)C(=O)C1 + C -> CC + CCC1CCN(C)C(=O)C1", "type": "exchange of groups with methane", "delta_h_kj_per_mol": 14.0, "delta_g_kj_per_mol": 9.8, "log10_k": -1.7}
{"reaction": "CC(C)C1CCN(C)C(=O)C1 + ClCl -> CC(C)C1CCN(CCl)C(=O)C1 + Cl", "type": "chlorination of a saturated carbon", "delta_h_kj_per_mol": -128.5, "delta_g_kj_per_mol": -123.4, "log10_k": 21.6}